# Computed bonds broken and formed (isolated molecules, 298.15 K, bond dissociation enthalpies in kJ/mol, ±2 kJ/mol)

N#Cc1csc(CO)n1 + hydrogen chloride, Cl -> OCc1nc(Cl)cs1 + hydrogen cyanide, C#N; broken C-C in N#Cc1csc(CO)n1 556.2, Cl-H in hydrogen chloride, Cl 431.1; formed C-Cl in OCc1nc(Cl)cs1 406.1, C-H in hydrogen cyanide, C#N 528.3; ΔH 987.3 - 934.4 = 52.9 kJ/mol

N#Cc1cscn1 + water, O -> Oc1cscn1 + hydrogen cyanide, C#N; broken C-C in N#Cc1cscn1 555.6, O-H in water, O 496.4; formed C-O in Oc1cscn1 483.2, C-H in hydrogen cyanide, C#N 528.3; ΔH 1052.0 - 1011.5 = 40.5 kJ/mol